Geometry, calculated (gas phase, Å, at the energy minimum)

23
C8H13NS
C 1.4915 0.7554 -1.4111
H 2.1236 -1.5701 0.9760
H -1.3962 1.9681 1.7482
H 2.1421 0.2108 -2.0730
H -3.2829 0.4105 1.1803
C -0.0834 1.2878 0.2282
C -2.4788 0.6040 0.4710
H 0.5104 -3.0172 -1.0305
H -2.8108 1.3749 -0.2233
S 1.4599 2.4662 -1.4551
H 0.7628 -0.8632 1.8577
C 1.0282 -1.5439 1.0544
N 0.4124 -1.1189 -0.1983
H -0.9315 0.2903 1.9262
C 0.8167 -2.0018 -1.2765
H 0.3288 -1.7008 -2.2009
C -1.2069 1.0483 1.1932
C 0.2936 2.5268 -0.2039
H 0.6717 -2.5412 1.3091
H -0.0959 3.4751 0.1285
H 1.9046 -2.0072 -1.4356
H -2.2898 -0.3069 -0.0942
C 0.6299 0.2530 -0.4705
SMILES: CCc1cscc1N(C)C

22
C8H11NOS
H 2.5080 1.2641 -3.5262
C -0.9436 -0.3214 0.7455
H 1.2808 0.0308 -0.5239
H -0.7278 -1.0099 3.4565
C -2.2578 -0.2976 1.1147
H 2.8660 0.2731 -2.0942
H -1.0001 -2.4896 2.5355
N 0.5465 0.5023 -1.0203
C 2.3760 1.1767 -2.4526
C -0.2722 -1.7105 2.7578
H 2.8458 2.0375 -1.9779
C 0.1704 -1.0011 1.4875
O 0.0948 1.7991 -2.8301
C 0.8979 1.1958 -2.1462
C -1.8871 0.9473 -0.9846
S -3.2274 0.5801 0.0146
H -2.7036 -0.7531 1.9823
H 0.6516 -1.7259 0.8227
H -1.9929 1.5317 -1.8788
H 0.9358 -0.2598 1.7391
H 0.5783 -2.1748 3.2526
C -0.7397 0.4052 -0.4740
SMILES: CCc1cscc1NC(C)=O

17
C6H7NO2S
H -1.8536 -1.7726 2.1307
H 1.8903 1.9959 -2.1878
C -0.3907 1.5059 0.4370
H -0.9824 -1.6178 -0.1786
N 1.5435 -0.7091 -1.7630
O 1.2507 -1.8459 -1.4150
H -1.0802 1.7454 1.2278
H -1.0674 -0.2620 2.5732
H -2.3967 -0.2617 1.4114
C -0.5271 -1.0223 0.6128
H 0.3224 -1.6110 0.9590
O 2.3248 -0.4365 -2.6641
S 0.3614 2.7713 -0.4391
C 1.2176 1.6798 -1.4109
C -1.5176 -0.8116 1.7469
C 0.9206 0.3936 -1.0580
C -0.0156 0.2587 0.0176
SMILES: CCc1cscc1[N+](=O)[O-]

18
C7H8N2S
C 1.6370 0.8517 -1.6585
H -1.3744 -1.4085 1.6478
H 1.1868 -1.4647 1.3591
S -0.9346 2.9253 0.4446
H -1.9667 0.9025 1.3198
C 0.3876 2.6597 -0.5847
H 0.9609 -2.5921 0.0053
C 1.0042 -1.5404 0.2799
H 0.9182 3.4780 -1.0401
N -0.2582 -0.9107 -0.0939
H -2.3148 -1.1611 0.1574
C -1.3819 -1.5520 0.5583
N 2.4554 0.4706 -2.3853
C 0.6311 1.3228 -0.7658
C -1.1750 1.2446 0.6775
C -0.2749 0.4826 -0.0257
H 1.8352 -1.0889 -0.2510
H -1.3360 -2.6193 0.3554
SMILES: CN(C)c1cscc1C#N

29
C10H17NS
H 3.3737 -0.2006 -0.2356
H 2.8437 -1.8293 0.2151
H 1.7525 1.3925 -1.3703
H -1.1259 2.4931 -0.4984
C -1.9939 1.8911 -0.2371
H -3.2484 0.0400 1.2640
C 1.5564 0.0038 1.8695
C -0.5389 0.4542 1.0102
S 0.7276 0.6478 3.2205
C 1.2602 -0.5764 -0.5984
H 1.5294 0.1559 -2.6137
H -2.4908 2.3567 0.6252
H 2.5819 -0.3022 1.9810
H 0.7674 -2.1703 -1.9734
H 3.0390 -1.4003 -1.4842
H -3.4155 -0.3229 -0.4644
C 1.1553 0.5259 -1.6574
H 0.4665 -2.5716 -0.2782
C -2.7155 -0.3144 0.3708
C 2.7171 -1.0263 -0.5119
C -0.6954 0.8635 2.3092
C 0.4062 -1.7759 -1.0218
N -1.5749 0.5219 0.0263
H -2.3786 -1.3326 0.5545
H -1.5790 1.2786 2.7651
H -2.6888 1.8961 -1.0766
H 0.1217 0.8372 -1.7888
H -0.6344 -1.4840 -1.1427
C 0.7815 -0.0515 0.7416
SMILES: CN(C)c1cscc1C(C)(C)C

19
C7H9NOS
H 0.6716 0.5360 1.8988
C 1.2853 0.8588 1.0627
H 0.1860 -1.6736 1.7693
C -1.2814 -0.7569 0.4385
H 2.8620 0.4310 -0.9658
S -2.6761 0.0873 -1.5216
O -1.6939 -2.0502 2.3812
N 1.0038 0.0569 -0.1244
H 2.3322 0.7353 1.3338
C 1.8124 0.5026 -1.2434
H -3.4192 -1.2172 0.4039
H 1.6036 1.5441 -1.5253
C -0.8973 -1.5415 1.6211
C -0.3681 -0.0498 -0.4163
H 1.6331 -0.1381 -2.1037
H 1.0894 1.9241 0.8843
C -1.0013 0.4580 -1.5220
H -0.5772 1.0299 -2.3288
C -2.5649 -0.7368 -0.0425
SMILES: CN(C)c1cscc1C=O